## Geometry (computed, isolated molecules, Å, at the energy minimum)

24
C10H11FO2
H -2.275 2.721 -2.734
C 0.364 0.630 -3.160
C 1.111 -0.939 2.439
C -0.658 1.516 -3.442
H 0.469 -2.991 2.381
H 0.901 -0.042 3.023
H 0.904 -1.508 0.361
C 0.560 0.247 -1.839
H 0.208 -2.192 3.931
H 1.355 -0.446 -1.610
F -0.853 1.890 -4.713
C 0.161 -2.054 2.846
H 1.966 -0.143 0.617
H 2.125 -1.254 2.688
H 0.985 0.254 -3.960
C -0.081 0.362 0.606
O -0.810 0.835 1.459
H -1.356 -0.893 2.515
C 1.034 -0.601 0.957
C -0.257 0.748 -0.824
C -1.281 1.641 -1.149
O -1.173 -1.833 2.426
C -1.490 2.033 -2.461
H -1.907 2.019 -0.354
SMILES: O=C(CCCO)c1ccc(F)cc1

20
C7H11FO
H 2.026 -0.329 0.881
F 0.522 2.622 -1.162
C 1.297 -2.259 -0.063
H 1.506 -0.202 -0.810
H -0.570 -2.061 -1.212
H -1.486 2.702 -1.220
O -1.753 0.187 -1.006
H -1.690 1.902 1.170
C -0.168 -0.782 0.487
H 1.842 -2.672 -0.907
H -0.300 -0.826 1.570
H -0.679 3.777 -0.043
H -0.836 -2.928 0.312
C 1.349 -0.728 0.131
C -0.685 2.784 -0.488
C -0.240 -2.165 -0.180
C -0.992 0.335 -0.076
H 1.597 -2.781 0.844
C -0.805 1.705 0.558
H 0.065 1.719 1.214
SMILES: O=C(CCF)C1CCC1

19
C8H8FNO
F 3.256 1.517 -2.151
H 2.110 0.023 -0.360
H 0.582 -1.795 -0.387
H 1.500 2.495 -2.055
C 2.138 1.888 -1.417
C -2.496 -0.938 1.658
H -3.383 -0.746 2.247
H 1.141 0.031 -1.819
H 2.470 2.490 -0.575
C -1.103 -2.489 0.739
C 0.204 0.960 -0.141
N -2.192 -2.226 1.463
H -2.025 1.142 1.338
C -0.285 -1.507 0.190
O -0.119 2.111 0.075
C -1.746 0.115 1.156
C -0.612 -0.172 0.403
C 1.431 0.636 -0.957
H -0.872 -3.536 0.592
SMILES: O=C(CCF)c1ccncc1

17
C5H7F3O2
H -2.374 -0.742 1.523
F 1.521 0.864 -1.911
C -0.649 0.712 0.122
C -0.008 -0.642 0.282
O -0.268 -1.370 1.216
F 2.935 -0.757 -1.968
H -2.067 1.998 1.081
H -1.132 1.001 2.195
H -1.139 0.746 -0.854
H 0.376 -1.399 -1.685
H 1.434 -2.038 -0.417
C 2.014 -0.163 -1.206
H 0.137 1.471 0.097
F 2.644 0.354 -0.144
C -1.643 1.008 1.231
O -2.728 0.101 1.228
C 0.947 -1.143 -0.792
SMILES: O=C(CCO)CC(F)(F)F

25
C11H12O2
C -1.555 -1.531 -1.467
C 0.993 -0.109 2.807
H -0.268 0.989 -3.018
H -2.555 -1.939 -1.542
H -1.469 1.446 1.068
C 0.518 1.120 0.334
H -0.879 -3.100 -0.087
H 2.566 0.648 -0.098
H 0.230 -1.630 -0.163
H 1.177 -0.583 3.761
H 0.633 -0.188 -2.069
H 2.989 -0.430 2.080
C -1.470 -0.048 -1.640
H 1.126 2.199 -1.409
O -2.462 0.623 -1.450
H -0.572 2.410 -0.983
C 1.772 0.586 0.636
C -0.569 -2.208 -0.613
H -1.051 0.371 3.252
C -0.257 0.427 2.520
O -0.514 -2.328 -2.030
C 0.241 1.686 -1.031
C 2.011 -0.024 1.862
C -0.492 1.038 1.293
C -0.143 0.574 -2.015
SMILES: O=C(CCc1ccccc1)[C@@H]1CO1

30
C15H13ClO
H -2.888 -2.767 -0.188
C 0.682 1.533 0.507
C 0.910 1.627 -0.965
C -0.365 -1.055 -1.689
O 2.028 1.837 -1.397
Cl 0.227 1.215 4.975
H -1.507 0.444 2.871
C -1.659 -1.469 -1.373
H -1.206 1.553 -1.454
C -0.144 0.084 -2.646
H 1.337 -3.102 0.420
C -0.800 -3.043 0.235
C 0.709 -1.658 -1.036
H -0.890 0.052 -3.440
C 0.494 -2.645 -0.080
H 2.338 2.245 3.394
C -0.620 0.882 2.438
C 1.561 1.894 2.731
C 1.699 1.978 1.356
C 0.399 1.341 3.260
H -1.264 0.608 0.426
H -2.502 -1.013 -1.880
H 1.719 -1.346 -1.273
H 2.596 2.389 0.916
H 0.839 0.004 -3.111
C -0.237 1.447 -1.939
C -0.477 0.988 1.060
C -1.879 -2.455 -0.418
H -0.968 -3.810 0.978
H -0.134 2.242 -2.678
SMILES: O=C(CCc1ccccc1)c1ccc(Cl)cc1